Bond dissociation enthalpies, calculated (isolated molecules, 298.15 K, ±0.5 kcal/mol)

**CSN1CCC(C(N)=O)CC1=O**

{"bond": "N-H", "radicals_formed": "CSN1CCC(C([NH])=O)CC1=O + hydrogen atom ([H])", "bond_dissociation_enthalpy_kcal_per_mol": 112.2}
{"bond": "C-H", "radicals_formed": "CSN1C[CH]C(C(N)=O)CC1=O + hydrogen atom ([H])", "bond_dissociation_enthalpy_kcal_per_mol": 100.6}
{"bond": "C-N", "radicals_formed": "CSN1CCC([C]=O)CC1=O + amino radical ([NH2])", "bond_dissociation_enthalpy_kcal_per_mol": 99.6}
{"bond": "C-H", "radicals_formed": "[CH2]SN1CCC(C(N)=O)CC1=O + hydrogen atom ([H])", "bond_dissociation_enthalpy_kcal_per_mol": 95.4}
{"bond": "C-H", "radicals_formed": "CSN1CCC(C(N)=O)[CH]C1=O + hydrogen atom ([H])", "bond_dissociation_enthalpy_kcal_per_mol": 93.5}
{"bond": "C-H", "radicals_formed": "CSN1[CH]CC(C(N)=O)CC1=O + hydrogen atom ([H])", "bond_dissociation_enthalpy_kcal_per_mol": 92.5}
{"bond": "C-H", "radicals_formed": "CSN1CC[C](C(N)=O)CC1=O + hydrogen atom ([H])", "bond_dissociation_enthalpy_kcal_per_mol": 92.4}
{"bond": "C-C", "radicals_formed": "CSN1CC[CH]CC1=O + N[C]=O", "bond_dissociation_enthalpy_kcal_per_mol": 86.3}
{"bond": "N-S", "radicals_formed": "C[S] + NC(=O)C1CC[N]C(=O)C1", "bond_dissociation_enthalpy_kcal_per_mol": 69.9}
{"bond": "C-S", "radicals_formed": "methyl radical ([CH3]) + NC(=O)C1CCN([S])C(=O)C1", "bond_dissociation_enthalpy_kcal_per_mol": 66.2}

**CCC1CCN([N+](=O)[O-])C1**

{"bond": "C-H", "radicals_formed": "[CH2]CC1CCN([N+](=O)[O-])C1 + hydrogen atom ([H])", "bond_dissociation_enthalpy_kcal_per_mol": 101.8}
{"bond": "C-H", "radicals_formed": "C[CH]C1CCN([N+](=O)[O-])C1 + hydrogen atom ([H])", "bond_dissociation_enthalpy_kcal_per_mol": 99.0}
{"bond": "C-H", "radicals_formed": "CCC1[CH]CN([N+](=O)[O-])C1 + hydrogen atom ([H])", "bond_dissociation_enthalpy_kcal_per_mol": 98.8}
{"bond": "C-H", "radicals_formed": "CC[C]1CCN([N+](=O)[O-])C1 + hydrogen atom ([H])", "bond_dissociation_enthalpy_kcal_per_mol": 96.9}
{"bond": "C-H", "radicals_formed": "CCC1[CH]N([N+](=O)[O-])CC1 + hydrogen atom ([H])", "bond_dissociation_enthalpy_kcal_per_mol": 92.2}
{"bond": "C-H", "radicals_formed": "CCC1C[CH]N([N+](=O)[O-])C1 + hydrogen atom ([H])", "bond_dissociation_enthalpy_kcal_per_mol": 92.1}
{"bond": "C-C", "radicals_formed": "methyl radical ([CH3]) + [CH2]C1CCN([N+](=O)[O-])C1", "bond_dissociation_enthalpy_kcal_per_mol": 89.9}
{"bond": "C-C", "radicals_formed": "ethyl radical ([CH2]C) + O=[N+]([O-])N1C[CH]CC1", "bond_dissociation_enthalpy_kcal_per_mol": 87.7}
{"bond": "N-N", "radicals_formed": "CCC1CC[N]C1 + O=[N+][O-]", "bond_dissociation_enthalpy_kcal_per_mol": 47.4}

**CC(=O)C1CCCC2CCOC2N1**

{"bond": "C-H", "radicals_formed": "CC(=O)C1[CH]CCC2CCOC2N1 + hydrogen atom ([H])", "bond_dissociation_enthalpy_kcal_per_mol": 100.2}
{"bond": "C-H", "radicals_formed": "CC(=O)C1CC[CH]C2CCOC2N1 + hydrogen atom ([H])", "bond_dissociation_enthalpy_kcal_per_mol": 99.2}
{"bond": "C-H", "radicals_formed": "CC(=O)C1CCCC2[CH]COC2N1 + hydrogen atom ([H])", "bond_dissociation_enthalpy_kcal_per_mol": 98.2}
{"bond": "C-H", "radicals_formed": "CC(=O)C1CCC[C]2CCOC2N1 + hydrogen atom ([H])", "bond_dissociation_enthalpy_kcal_per_mol": 98.0}
{"bond": "C-H", "radicals_formed": "[CH2]C(=O)C1CCCC2CCOC2N1 + hydrogen atom ([H])", "bond_dissociation_enthalpy_kcal_per_mol": 97.4}
{"bond": "C-H", "radicals_formed": "CC(=O)C1C[CH]CC2CCOC2N1 + hydrogen atom ([H])", "bond_dissociation_enthalpy_kcal_per_mol": 97.2}
{"bond": "N-H", "radicals_formed": "CC(=O)C1CCCC2CCOC2[N]1 + hydrogen atom ([H])", "bond_dissociation_enthalpy_kcal_per_mol": 96.8}
{"bond": "C-H", "radicals_formed": "CC(=O)C1CCCC2C[CH]OC2N1 + hydrogen atom ([H])", "bond_dissociation_enthalpy_kcal_per_mol": 95.8}
{"bond": "C-H", "radicals_formed": "CC(=O)C1CCCC2CCO[C]2N1 + hydrogen atom ([H])", "bond_dissociation_enthalpy_kcal_per_mol": 90.8}
{"bond": "C-C", "radicals_formed": "methyl radical ([CH3]) + O=[C]C1CCCC2CCOC2N1", "bond_dissociation_enthalpy_kcal_per_mol": 86.0}
{"bond": "C-H", "radicals_formed": "CC(=O)[C]1CCCC2CCOC2N1 + hydrogen atom ([H])", "bond_dissociation_enthalpy_kcal_per_mol": 78.8}
{"bond": "C-C", "radicals_formed": "acetyl radical (C[C]=O) + [CH]1CCCC2CCOC2N1", "bond_dissociation_enthalpy_kcal_per_mol": 77.6}

**Cc1nc(-c2ccccc2)cs1**

{"bond": "C-C", "radicals_formed": "Cc1n[c]cs1 + phenyl radical ([c]1ccccc1)", "bond_dissociation_enthalpy_kcal_per_mol": 121.3}
{"bond": "C-H", "radicals_formed": "Cc1nc(-c2ccccc2)[c]s1 + hydrogen atom ([H])", "bond_dissociation_enthalpy_kcal_per_mol": 117.7}
{"bond": "C-H", "radicals_formed": "Cc1nc(-c2cc[c]cc2)cs1 + hydrogen atom ([H])", "bond_dissociation_enthalpy_kcal_per_mol": 112.9}
{"bond": "C-H", "radicals_formed": "Cc1nc(-c2c[c]ccc2)cs1 + hydrogen atom ([H])", "bond_dissociation_enthalpy_kcal_per_mol": 112.5}
{"bond": "C-H", "radicals_formed": "Cc1nc(-c2[c]cccc2)cs1 + hydrogen atom ([H])", "bond_dissociation_enthalpy_kcal_per_mol": 111.9}
{"bond": "C-C", "radicals_formed": "methyl radical ([CH3]) + [c]1nc(-c2ccccc2)cs1", "bond_dissociation_enthalpy_kcal_per_mol": 104.4}
{"bond": "C-H", "radicals_formed": "[CH2]c1nc(-c2ccccc2)cs1 + hydrogen atom ([H])", "bond_dissociation_enthalpy_kcal_per_mol": 88.8}

**Cc1cc2ccc(Cl)cc2o1**

{"bond": "C-H", "radicals_formed": "Cc1[c]c2ccc(Cl)cc2o1 + hydrogen atom ([H])", "bond_dissociation_enthalpy_kcal_per_mol": 120.3}
{"bond": "C-H", "radicals_formed": "Cc1cc2ccc(Cl)[c]c2o1 + hydrogen atom ([H])", "bond_dissociation_enthalpy_kcal_per_mol": 116.7}
{"bond": "C-H", "radicals_formed": "Cc1cc2c[c]c(Cl)cc2o1 + hydrogen atom ([H])", "bond_dissociation_enthalpy_kcal_per_mol": 114.8}
{"bond": "C-C", "radicals_formed": "methyl radical ([CH3]) + Clc1ccc2c[c]oc2c1", "bond_dissociation_enthalpy_kcal_per_mol": 113.9}
{"bond": "C-H", "radicals_formed": "Cc1cc2[c]cc(Cl)cc2o1 + hydrogen atom ([H])", "bond_dissociation_enthalpy_kcal_per_mol": 113.6}
{"bond": "C-Cl", "radicals_formed": "Cc1cc2cc[c]cc2o1 + chlorine atom ([Cl])", "bond_dissociation_enthalpy_kcal_per_mol": 96.9}
{"bond": "C-H", "radicals_formed": "[CH2]c1cc2ccc(Cl)cc2o1 + hydrogen atom ([H])", "bond_dissociation_enthalpy_kcal_per_mol": 86.7}

**C=Cc1ccccc1C(=O)O**

{"bond": "C-C", "radicals_formed": "vinyl radical ([CH]=C) + O=C(O)c1[c]cccc1", "bond_dissociation_enthalpy_kcal_per_mol": 113.7}
{"bond": "C-H", "radicals_formed": "C=Cc1cc[c]cc1C(=O)O + hydrogen atom ([H])", "bond_dissociation_enthalpy_kcal_per_mol": 113.3}
{"bond": "C-H", "radicals_formed": "C=Cc1ccc[c]c1C(=O)O + hydrogen atom ([H])", "bond_dissociation_enthalpy_kcal_per_mol": 113.3}
{"bond": "C-H", "radicals_formed": "C=Cc1c[c]ccc1C(=O)O + hydrogen atom ([H])", "bond_dissociation_enthalpy_kcal_per_mol": 112.7}
{"bond": "C-H", "radicals_formed": "C=Cc1[c]cccc1C(=O)O + hydrogen atom ([H])", "bond_dissociation_enthalpy_kcal_per_mol": 112.6}
{"bond": "C-H", "radicals_formed": "[CH]=Cc1ccccc1C(=O)O + hydrogen atom ([H])", "bond_dissociation_enthalpy_kcal_per_mol": 110.9}
{"bond": "O-H", "radicals_formed": "C=Cc1ccccc1C([O])=O + hydrogen atom ([H])", "bond_dissociation_enthalpy_kcal_per_mol": 108.2}
{"bond": "C-O", "radicals_formed": "C=Cc1ccccc1[C]=O + hydroxyl radical ([OH])", "bond_dissociation_enthalpy_kcal_per_mol": 107.2}
{"bond": "C-C", "radicals_formed": "C=Cc1[c]cccc1 + O=[C]O", "bond_dissociation_enthalpy_kcal_per_mol": 103.1}
{"bond": "C-H", "radicals_formed": "C=[C]c1ccccc1C(=O)O + hydrogen atom ([H])", "bond_dissociation_enthalpy_kcal_per_mol": 101.8}

**N#CC1(O)CCCNC1**

{"bond": "C-C", "radicals_formed": "[C]#N + O[C]1CCCNC1", "bond_dissociation_enthalpy_kcal_per_mol": 116.2}
{"bond": "O-H", "radicals_formed": "N#CC1([O])CCCNC1 + hydrogen atom ([H])", "bond_dissociation_enthalpy_kcal_per_mol": 104.3}
{"bond": "C-H", "radicals_formed": "N#CC1(O)[CH]CCNC1 + hydrogen atom ([H])", "bond_dissociation_enthalpy_kcal_per_mol": 100.9}
{"bond": "C-H", "radicals_formed": "N#CC1(O)C[CH]CNC1 + hydrogen atom ([H])", "bond_dissociation_enthalpy_kcal_per_mol": 100.2}
{"bond": "N-H", "radicals_formed": "N#CC1(O)CCC[N]C1 + hydrogen atom ([H])", "bond_dissociation_enthalpy_kcal_per_mol": 98.6}
{"bond": "C-H", "radicals_formed": "N#CC1(O)[CH]NCCC1 + hydrogen atom ([H])", "bond_dissociation_enthalpy_kcal_per_mol": 94.1}
{"bond": "C-H", "radicals_formed": "N#CC1(O)CC[CH]NC1 + hydrogen atom ([H])", "bond_dissociation_enthalpy_kcal_per_mol": 93.8}
{"bond": "C-O", "radicals_formed": "N#C[C]1CCCNC1 + hydroxyl radical ([OH])", "bond_dissociation_enthalpy_kcal_per_mol": 88.0}

**Cc1cocc1[N+](=O)[O-]**

{"bond": "C-H", "radicals_formed": "Cc1co[c]c1[N+](=O)[O-] + hydrogen atom ([H])", "bond_dissociation_enthalpy_kcal_per_mol": 122.0}
{"bond": "C-H", "radicals_formed": "Cc1[c]occ1[N+](=O)[O-] + hydrogen atom ([H])", "bond_dissociation_enthalpy_kcal_per_mol": 120.9}
{"bond": "C-C", "radicals_formed": "methyl radical ([CH3]) + O=[N+]([O-])c1[c]coc1", "bond_dissociation_enthalpy_kcal_per_mol": 114.0}
{"bond": "C-H", "radicals_formed": "[CH2]c1cocc1[N+](=O)[O-] + hydrogen atom ([H])", "bond_dissociation_enthalpy_kcal_per_mol": 91.9}
{"bond": "C-N", "radicals_formed": "Cc1[c]coc1 + O=[N+][O-]", "bond_dissociation_enthalpy_kcal_per_mol": 78.0}